Calculated positions (Å) and forces (kJ/mol/Å, ±0.9), a distorted molecule. Atoms in the order of the SMILES, hydrogens last

C=C[C@@H](OC/C=C/CC(=O)O)c1ccc(Cl)cc1

Energy above the relaxed shape: 16.4 kJ/mol

C1: at (2.656, -1.769, 1.822); force (-0.6, 0.6, -3.7)
C2: at (2.094, -1.426, 0.665); force (0.1, -0.1, 2.1)
C3: at (0.975, -0.429, 0.521); force (-2.4, -0.9, 0.3)
O4: at (0.500, 0.007, 1.789); force (1.4, 1.2, 0.7)
C5: at (-0.539, -0.824, 2.298); force (-0.4, 0.8, -1.0)
C6: at (-1.820, -0.542, 1.579); force (1.4, 0.5, 2.6)
C7: at (-2.375, -1.389, 0.714); force (-2.3, 0.4, -0.6)
C8: at (-3.575, -1.059, -0.112); force (0.5, 0.8, -0.8)
C9: at (-3.223, -0.919, -1.572); force (-2.7, -1.2, 2.2)
O10: at (-2.115, -0.970, -2.039); force (2.7, 0.3, -1.0)
O11: at (-4.322, -0.717, -2.324); force (-0.1, 0.4, -1.6)
C12: at (1.412, 0.783, -0.263); force (6.6, 6.0, 0.7)
C13: at (0.798, 1.098, -1.471); force (-8.0, -0.8, -8.1)
C14: at (1.193, 2.218, -2.197); force (-111.6, 55.9, -218.6)
C15: at (2.203, 3.024, -1.694); force (-5.0, 5.2, -12.1)
Cl16: at (2.696, 4.425, -2.587); force (1.7, 0.8, 1.1)
C17: at (2.827, 2.729, -0.487); force (0.4, -0.4, 0.0)
C18: at (2.432, 1.604, 0.220); force (-2.7, -4.2, 0.8)
H19: at (2.319, -1.335, 2.752); force (-1.0, 0.7, 1.9)
H20: at (3.464, -2.484, 1.857); force (0.9, -0.9, 0.1)
H21: at (2.445, -1.861, -0.264); force (0.4, -0.3, -0.8)
H22: at (0.157, -0.896, -0.037); force (0.6, -0.6, -0.2)
H23: at (-0.616, -0.580, 3.357); force (0.0, 0.0, -0.6)
H24: at (-0.267, -1.880, 2.204); force (0.0, -0.8, -0.1)
H25: at (-2.246, 0.445, 1.723); force (0.5, -1.1, -0.8)
H26: at (-1.922, -2.361, 0.553); force (0.2, 0.4, 0.1)
H27: at (-4.354, -1.819, -0.033); force (-0.3, -0.6, 0.1)
H28: at (-4.026, -0.117, 0.206); force (0.4, -0.5, -0.3)
H29: at (-4.017, -0.623, -3.235); force (-0.4, -0.1, 0.9)
H30: at (0.000, 0.468, -1.844); force (0.6, 0.3, 0.0)
H31: at (0.675, 2.492, -3.230); force (119.5, -61.9, 236.9)
H32: at (3.612, 3.373, -0.118); force (-0.4, -0.1, -0.2)
H33: at (2.914, 1.358, 1.156); force (-0.2, 0.2, -0.2)